Conformers, computed (gas phase, atoms numbered as in the SMILES, hydrogens last, ±0.4 kJ/mol)

O=C(O)[C@H]1CCC[C@@H]2C[C@H]21:

conformer: shape | energy above the lowest (kJ/mol)
1: O1-C2-O3-H11 -1°; O1-C2-C4-C5 -29° | 0.0
2: O1-C2-O3-H11 1°; O1-C2-C4-C5 -103° | 2.1
3: O1-C2-O3-H11 -174°; O1-C2-C4-C5 14° | 14.1
4: O1-C2-O3-H11 179°; O1-C2-C4-C5 -113° | 22.0

O=C(O)[C@H]1CCC[C@@H]2C[C@@H]21:

1: O1-C2-O3-H11 1°; O1-C2-C4-C5 -110° | 0.0
2: O1-C2-O3-H11 1°; O1-C2-C4-C5 -112° | 2.2
3: O1-C2-O3-H11 -1°; O1-C2-C4-C5 -12° | 2.7
4: O1-C2-O3-H11 0°; O1-C2-C4-C5 2° | 3.5
5: O1-C2-O3-H11 0°; O1-C2-C4-C5 63° | 6.4